Geometry (computed, isolated molecules, Å, at the energy minimum):

CC(=O)[C@H]1[C@H](C(N)=O)CCC[C@H]1[N+](=O)[O-], C9H14N2O4

Rotational constants (GHz): 0.852, 0.554, 0.420

29
C9H14N2O4
H -0.2802 -3.1684 0.8338
H 0.4631 -0.7116 2.6271
C 0.0320 -0.7836 -0.1176
H 2.1620 -0.8287 2.1642
C -0.2930 1.7365 -0.3468
C 1.0986 -1.8555 0.0284
O -1.5150 1.1286 1.5858
H -2.3951 0.1253 -1.2064
H -0.0323 1.6185 -2.4427
H 0.2260 2.6876 -0.2571
H 1.6740 0.3102 3.4399
C 0.6334 0.6093 0.0874
C -1.5302 0.1816 -1.8736
H 1.5029 0.6700 -0.5766
C 1.3829 -0.1433 2.4981
O 1.5189 2.0871 1.7047
O -2.2586 2.7640 0.3814
H -0.7687 -0.9523 0.6046
H -1.0115 -1.9041 -1.6416
N 0.6675 -3.0352 0.5399
H 1.3091 -3.8061 0.5752
H -1.5580 2.3536 -1.9602
C -0.5409 -0.9253 -1.5397
C -0.8657 1.5440 -1.7412
N -1.4523 1.8844 0.6250
H -1.9071 0.0500 -2.8876
O 2.2480 -1.6836 -0.3345
C 1.1976 0.9414 1.4771
H 0.2925 -0.8942 -2.2470

FC(F)(F)O[C@H]1C=CCC[C@H]1c1ccccc1, C13H13F3O

Rotational constants (GHz): 0.581, 0.434, 0.295

30
C13H13F3O
C -1.0513 0.2700 -0.4945
F 3.0244 1.9232 0.9774
C 1.4149 -0.0548 -0.1101
H -0.8779 0.6277 -2.6009
C 0.9496 -2.9753 0.1350
H 0.2243 -1.0752 -1.5058
C 0.0880 -0.7170 -0.4799
F 1.5361 2.2799 2.4997
C 2.3164 -2.3597 0.0961
O 1.2488 0.5975 1.1838
F 1.0990 2.6891 0.4301
H -3.9277 2.8763 -0.6096
H -1.4848 0.1522 1.6069
H 3.1676 -3.0272 0.1518
H -3.3089 1.7960 1.5295
C -0.1302 -1.9366 0.4121
H -0.0840 -1.6337 1.4596
C -2.7797 1.5424 0.6218
H 0.9285 -3.7623 0.8904
C -2.4377 1.8205 -1.7398
C -1.7503 0.6092 0.6643
H 0.7541 -3.4694 -0.8225
H 3.5400 -0.6522 0.0054
H -2.7010 2.2840 -2.6801
C 2.5326 -1.0468 -0.0028
C -1.4093 0.8861 -1.6931
H -1.1213 -2.3536 0.2347
H 1.6520 0.7149 -0.8448
C -3.1266 2.1516 -0.5792
C 1.7144 1.8432 1.2645

c1ccc(Cc2ccnnc2)cc1, C11H10N2

Rotational constants (GHz): 2.198, 0.423, 0.409

23
C11H10N2
H -0.5594 1.6791 1.3796
C 1.7640 -0.3303 -0.5054
H -2.0367 3.1365 0.0470
H -3.3642 2.1890 -1.8158
C -1.0515 -0.1042 0.2916
H 1.0677 -0.0122 -1.2690
H -0.2308 -0.7697 2.1529
C -1.8044 -0.6281 -0.7560
C 3.1395 -0.2570 -0.7185
H 2.0991 -1.5330 2.6010
C 2.3455 -1.1599 1.6143
C -2.6359 0.1927 -1.5136
H -3.2143 -0.2288 -2.3234
N 4.0541 -0.6115 0.1785
C -0.1195 -0.9770 1.0870
H -0.3923 -2.0252 0.9453
C -1.1445 1.2601 0.5706
H -1.7414 -1.6853 -0.9802
C -2.7208 1.5497 -1.2285
C 1.3335 -0.8080 0.7143
H 3.5393 0.1082 -1.6545
N 3.6464 -1.0672 1.3647
C -1.9733 2.0822 -0.1820